**Isomers, calculated (gas phase, 298.15 K, ±0.3 kcal/mol)**

C13H15NO2

isomer	enthalpy above the lowest of these (kcal/mol)
CC(=O)C[C@@H]1C(=O)N[C@@H]1c1ccc(C)cc1	0.0
CC(=O)C[C@@H]1C(=O)N[C@H]1c1ccc(C)cc1	1.5

C7H16NOP

isomer	enthalpy above the lowest of these (kcal/mol)
CP(C)C1(N)CCOCC1	0.0
C[P@@](CCO)[N@]1CC1(C)C	12.5

C5H13FOSi

isomer	enthalpy above the lowest of these (kcal/mol)
C[Si](C)(C)C[C@@H](O)F	0.0
CC(C)[SiH2]OCCF	13.7
C[Si](C)(C)[C@@H](O)CF	13.7
CC(C)CO[SiH2]CF	16.6
C[Si](C)(C)COCF	17.9

C16H29O4PS

isomer	enthalpy above the lowest of these (kcal/mol)
CC[C@@]12C[C@@H](C)[C@@](O)(C(=O)O)[C@@H](P(C)C)[C@@H]1CSC[C@@H]2OC	0.0
CC[C@@]12C[C@@H](C)[C@@](O)(C(=O)O)[C@H](P(C)C)[C@@H]1CSC[C@@H]2OC	2.1
CC[C@@]12C[C@@H](C)[C@@](O)(C(=O)O)[C@@H](P(C)C)[C@H]1CSC[C@@H]2OC	5.6
CC[C@@]12C[C@@H](C)[C@@](O)(C(=O)O)[C@@H](P(C)C)[C@H]1CSC[C@H]2OC	7.9